Calculated forces (±0.009 eV/Å), one bond to hydrogen stretched or pressed. Atoms in the order of the SMILES, hydrogens last

molecule,bond,relaxed length (Å),length (Å),"force on H, away from its neighbour (eV/Å)",energy above the relaxed shape (eV)
NCN(C=O)CC1CCC1,C8–H19,1.091,1.310,-3.862,0.519
CC(=O)/N=C\Br,C1–H8,1.084,1.193,-2.745,0.165